Electron affinities of radicals (calculated, gas phase, 298.15 K, ±2 kJ/mol):

radical,anion,electron affinity (kJ/mol)
c1cc([N]CC23CCCCC2CCNC3)c2sncc2c1,c1cc([N-]CC23CCCCC2CCNC3)c2sncc2c1,214
c1nc2c(o1)CC[N]C2,c1nc2c(o1)CC[N-]C2,113
[O]C(=O)CCc1cccc([N+](=O)[O-])c1,O=C([O-])CCc1cccc([N+](=O)[O-])c1,373
O=C(O)[CH]Cc1cccc([N+](=O)[O-])c1,O=C(O)[CH-]Cc1cccc([N+](=O)[O-])c1,221
CO[C]1CCC1=O,CO[C-]1CCC1=O,128
COC1C[CH]C1=O,COC1C[CH-]C1=O,195